# Geometry and vibrations (calculated, isolated molecules, Å, at the energy minimum)

## FC(F)Cl, CHClF2

Vibrational wavenumbers, cm⁻¹: 370, 418, 604, 826, 1132, 1156, 1343, 1386, 3158
Zero-point energy: 14.9 kcal/mol
Entropy at 298.15 K (vibrations below 60 cm^-1 counted as 60): 280.6 J/(mol K)
Rotational constants (GHz): 10.299, 4.882, 3.526

5
FC(F)Cl CHClF2
F 0.5144 0.3526 -1.1956
C 0.1074 -0.0292 0.0181
F 0.3366 0.9759 0.8676
Cl -1.6117 -0.3872 -0.0218
H 0.6534 -0.9122 0.3318

## F[C@@H](S)Cl, CH2ClFS

Vibrational wavenumbers, cm⁻¹: 221, 293, 370, 438, 654, 820, 970, 1068, 1270, 1346, 2706, 3131
Zero-point energy: 19.0 kcal/mol
Entropy at 298.15 K (vibrations below 60 cm^-1 counted as 60): 301.6 J/(mol K)
Rotational constants (GHz): 6.787, 3.249, 2.330

6
F[C@@H](S)Cl CH2ClFS
F 1.3217 -0.6086 0.4121
C 0.1196 -0.4048 -0.1924
S -1.0840 0.2861 0.9341
Cl 0.4019 0.6022 -1.6207
H -0.2623 -1.3614 -0.5363
H -0.4968 1.4864 1.0034

## N[C@@H](F)Cl, CH3ClFN

Vibrational wavenumbers, cm⁻¹: 285, 386, 404, 537, 731, 806, 998, 1142, 1243, 1348, 1413, 1658, 3149, 3526, 3624
Zero-point energy: 30.4 kcal/mol
Entropy at 298.15 K (vibrations below 60 cm^-1 counted as 60): 288.9 J/(mol K)
Rotational constants (GHz): 9.508, 4.851, 3.464

7
N[C@@H](F)Cl CH3ClFN
N -0.3551 0.5186 -0.6855
C 0.3756 -0.2176 0.2587
F -0.1712 -0.1807 1.5265
Cl 0.4408 -1.9193 -0.2220
H -0.3909 1.4948 -0.4280
H -1.2913 0.1545 -0.7941
H 1.3922 0.1497 0.3443

## O=C[C@@H](F)Cl, C2H2ClFO

Vibrational wavenumbers, cm⁻¹: 84, 271, 352, 364, 514, 786, 992, 1090, 1119, 1259, 1336, 1405, 1798, 2986, 3150
Zero-point energy: 25.0 kcal/mol
Entropy at 298.15 K (vibrations below 60 cm^-1 counted as 60): 313.4 J/(mol K)
Rotational constants (GHz): 5.930, 3.057, 2.159

7
O=C[C@@H](F)Cl C2H2ClFO
O -1.8284 -0.4443 0.1128
C -0.8651 0.1935 -0.2142
C 0.5481 -0.2659 0.0886
F 1.3053 -0.1335 -1.0334
Cl 1.1884 0.7875 1.3547
H -0.9272 1.1553 -0.7470
H 0.5789 -1.2925 0.4386

## O=[N+]([O-])c1ccc([C@@H](F)Cl)cc1, C7H5ClFNO2

Vibrational wavenumbers, cm⁻¹: 14, 52, 66, 153, 176, 266, 293, 361, 396, 414, 502, 505, 536, 636, 678, 699, 742, 796, 837, 851, 880, 884, 987, 1000, 1035, 1094, 1127, 1134, 1198, 1231, 1286, 1323, 1345, 1381, 1387, 1450, 1537, 1591, 1654, 1660, 3121, 3189, 3219, 3238, 3238
Zero-point energy: 71.7 kcal/mol
Entropy at 298.15 K (vibrations below 60 cm^-1 counted as 60): 426.8 J/(mol K)
Rotational constants (GHz): 2.266, 0.373, 0.345

17
O=[N+]([O-])c1ccc([C@@H](F)Cl)cc1 C7H5ClFNO2
O 3.3494 0.7490 -1.5249
N 2.9568 -0.0252 -0.6659
O 3.6633 -0.8178 -0.0618
C 1.5254 -0.0015 -0.3325
C 0.6961 0.8720 -1.0158
C -0.6552 0.8931 -0.6949
C -1.1458 0.0490 0.2956
C -2.6030 0.0484 0.6444
F -3.2050 1.1940 0.2258
Cl -3.4272 -1.3286 -0.1278
C -0.2905 -0.8190 0.9710
C 1.0595 -0.8522 0.6584
H 1.1084 1.5152 -1.7766
H -1.3245 1.5664 -1.2083
H -2.7726 -0.0555 1.7125
H -0.6810 -1.4749 1.7374
H 1.7458 -1.5125 1.1634

## C#C[C@@](C)(N)C#N, C5H6N2

Vibrational wavenumbers, cm⁻¹: 124, 167, 182, 236, 268, 295, 389, 466, 497, 572, 600, 666, 678, 693, 873, 926, 994, 1065, 1182, 1214, 1348, 1413, 1496, 1498, 1659, 2188, 2278, 3057, 3144, 3164, 3463, 3500, 3592
Zero-point energy: 62.7 kcal/mol
Entropy at 298.15 K (vibrations below 60 cm^-1 counted as 60): 354.4 J/(mol K)
Rotational constants (GHz): 3.404, 2.291, 1.902

13
C#C[C@@](C)(N)C#N C5H6N2
C -1.7397 -1.7415 -0.5751
C -0.8946 -0.9521 -0.2435
C 0.1388 0.0150 0.1516
C 0.2779 1.1108 -0.9081
N -0.2467 0.6321 1.4176
C 1.4376 -0.7051 0.2563
N 2.4694 -1.2152 0.3710
H -2.4861 -2.4382 -0.8667
H 0.5605 0.6808 -1.8653
H -0.6755 1.6232 -0.9994
H 1.0442 1.8199 -0.5989
H 0.4931 1.2473 1.7331
H -0.3789 -0.0770 2.1274